Isomers (computed, isolated molecules, 298.15 K)

C12H7N3O2 (±1.1 kJ/mol):

isomer                                     enthalpy above the lowest of these (kJ/mol)
N#Cc1ccc([C@@H]2C(=O)NC(=O)[C@H]2C#N)cc1   0.0
N#Cc1ccc([C@@H]2C(=O)NC(=O)[C@@H]2C#N)cc1  5.5

C6H11NOSi (±0.8 kJ/mol):

isomer                            enthalpy above the lowest of these (kJ/mol)
C=C(C)[C@@H]1C(=O)N[C@H]1[SiH3]   0.0
C=C(C)[C@@H]1C(=O)N[C@@H]1[SiH3]  3.9

C13H23ClN4O3S (±1.3 kJ/mol):

isomer                                                             enthalpy above the lowest of these (kJ/mol)
C=CC(=C)[C@@H]1C[C@@](Cl)(S(C)(=O)=O)CN([C@@H](N)NC(C)=O)[C@H]1N   0.0
C=CC(=C)[C@@H]1C[C@@](Cl)(S(C)(=O)=O)CN([C@@H](N)NC(C)=O)[C@@H]1N  2.9
C=CC(=C)[C@@H]1C[C@](Cl)(S(C)(=O)=O)CN([C@H](N)NC(C)=O)[C@@H]1N    6.2
C=CC(=C)[C@@H]1C[C@](Cl)(S(C)(=O)=O)CN([C@@H](N)NC(C)=O)[C@H]1N    12.9

C6H12N2O3 (±2 kJ/mol):

isomer                     enthalpy above the lowest of these (kJ/mol)
CC(=O)N[C@@H](N)CCC(=O)O   0.0
CC(=O)N[C@@H]1CN(O)CCO1    254.0
COC(=O)[C@@H]1CN(N)CCO1    258.2
CC(C)CC(=N)OC[N+](=O)[O-]  383.9

C7H8O4 (±2 kJ/mol):

isomer                     enthalpy above the lowest of these (kJ/mol)
C#CCC(=O)[C@@H](O)CC(=O)O  0.0
C#C[C@@H](O)C(=O)CCC(=O)O  7.0
C#C[C@@H](O)C(=O)COC(C)=O  56.8

C11H12FNO (±1 kJ/mol):

isomer                            enthalpy above the lowest of these (kJ/mol)
CC(=O)C[N@@]1C[C@@H]1c1ccc(F)cc1  0.0
CC(=O)C[N@@]1C[C@H]1c1ccc(F)cc1   11.3

C13H24O (±1 kJ/mol):

isomer                                        enthalpy above the lowest of these (kJ/mol)
CC(C)(C)[C@@H]1CCC[C@@H]2CC[C@@H](O)[C@@H]21  0.0
CC(C)(C)[C@@H]1CCC[C@@H]2CC[C@H](O)[C@@H]21   5.4
CC(C)(C)[C@@H]1CCC[C@H]2CC[C@@H](O)[C@H]21    10.1
CC(C)(C)[C@@H]1CCC[C@H]2CC[C@@H](O)[C@@H]21   20.8

C21H38N2O (±1.4 kJ/mol):

isomer                                                                 enthalpy above the lowest of these (kJ/mol)
C[C@@H]1CC[C@@H]2CNCN[C@@](C)(OC[C@@H]3CC[C@H]4CCCC[C@@H]43)[C@@H]2C1  0.0
C[C@@H]1CC[C@@H]2CNCN[C@@](C)(OC[C@@H]3CC[C@H]4CCCC[C@@H]43)[C@H]2C1   3.6
C[C@@H]1CC[C@@H]2CNCN[C@@](C)(OC[C@H]3CC[C@@H]4CCCC[C@@H]43)[C@H]2C1   7.3
C[C@@H]1CC[C@@H]2CNCN[C@@](C)(OC[C@H]3CC[C@@H]4CCCC[C@@H]43)[C@@H]2C1  11.0